Calculated bond strengths of [N-]=[N+]=NCCc1ccc(F)cc1 (isolated molecules, 298.15 K, ±0.5 kcal/mol):

bond  radicals formed                      bond dissociation enthalpy (kcal/mol)
C-C   [CH2]N=[N+]=[N-] + [CH2]c1ccc(F)cc1  70.0
C-N   [N]=[N+]=[N-] + [CH2]Cc1ccc(F)cc1    73.3
C-H   [N-]=[N+]=NC[CH]c1ccc(F)cc1 + [H]    89.4
C-H   [N-]=[N+]=N[CH]Cc1ccc(F)cc1 + [H]    91.8
C-C   [CH2]CN=[N+]=[N-] + Fc1cc[c]cc1      104.9
C-H   [N-]=[N+]=NCCc1[c]cc(F)cc1 + [H]     112.7
C-H   [N-]=[N+]=NCCc1c[c]c(F)cc1 + [H]     115.2
C-F   [N-]=[N+]=NCCc1cc[c]cc1 + [F]        126.6